Calculated vibrations (isolated molecules, harmonic)

**CP(C)c1cnc(/C=N/O)nc1, C7H10N3OP**

Frequencies (harmonic, cm-1): 35, 42, 102, 104, 149, 186, 199, 203, 244, 244, 296, 359, 379, 404, 454, 457, 490, 542, 654, 690, 726, 756, 816, 827, 888, 912, 918, 955, 969, 974, 998, 1007, 1050, 1150, 1210, 1248, 1293, 1320, 1325, 1337, 1388, 1431, 1465, 1469, 1478, 1480, 1490, 1572, 1610, 1678, 3031, 3034, 3119, 3119, 3132, 3132, 3157, 3161, 3169, 3835
Zero-point energy: 105.6 kcal/mol
Entropy at 298.15 K (vibrations below 60 cm^-1 counted as 60): 467.4 J/(mol K)
Rotational constants (GHz): 2.588, 0.335, 0.322

**CP(C)c1cnc(/C=N\O)nc1, C7H10N3OP**

Frequencies (harmonic, cm-1): 28, 66, 95, 129, 159, 184, 205, 211, 257, 315, 337, 353, 399, 418, 454, 590, 605, 661, 691, 726, 794, 804, 828, 830, 886, 899, 900, 921, 970, 970, 994, 1010, 1057, 1147, 1211, 1270, 1317, 1321, 1335, 1359, 1389, 1460, 1465, 1469, 1478, 1481, 1552, 1584, 1613, 1638, 3032, 3034, 3120, 3121, 3132, 3133, 3162, 3177, 3212, 3375
Zero-point energy: 106.3 kcal/mol
Entropy at 298.15 K (vibrations below 60 cm^-1 counted as 60): 456.4 J/(mol K)
Rotational constants (GHz): 2.409, 0.377, 0.356

**CNc1sc(C)c([Si](C)(C)C)c1F, C9H16FNSSi**

Frequencies (harmonic, cm-1): 27, 34, 67, 112, 125, 135, 148, 160, 169, 177, 190, 193, 205, 212, 223, 240, 275, 292, 303, 347, 378, 488, 495, 553, 571, 638, 659, 680, 699, 703, 704, 737, 775, 785, 803, 865, 867, 880, 1023, 1037, 1050, 1073, 1152, 1176, 1214, 1288, 1290, 1298, 1314, 1398, 1418, 1456, 1456, 1459, 1461, 1468, 1469, 1476, 1477, 1492, 1495, 1501, 1519, 1533, 1634, 3006, 3027, 3028, 3031, 3036, 3092, 3103, 3106, 3108, 3112, 3114, 3122, 3126, 3128, 3138, 3570
Zero-point energy: 146.4 kcal/mol
Entropy at 298.15 K (vibrations below 60 cm^-1 counted as 60): 552.3 J/(mol K)
Rotational constants (GHz): 1.014, 0.418, 0.330

**COC(=O)[C@]1(O)SC[C@@H](S(C)(=O)=O)C[C@H]1C(F)(F)F, C9H13F3O5S2**

Frequencies (harmonic, cm-1): 35, 41, 47, 70, 94, 102, 117, 142, 150, 171, 186, 202, 209, 225, 234, 260, 282, 306, 314, 321, 332, 368, 383, 408, 419, 453, 478, 501, 513, 533, 550, 596, 654, 705, 728, 741, 764, 814, 838, 872, 896, 912, 964, 968, 973, 993, 1034, 1043, 1102, 1128, 1150, 1161, 1168, 1186, 1209, 1218, 1226, 1240, 1272, 1293, 1307, 1316, 1346, 1354, 1357, 1373, 1381, 1414, 1432, 1461, 1464, 1472, 1483, 1498, 1505, 1506, 1793, 3045, 3063, 3067, 3069, 3073, 3098, 3127, 3136, 3160, 3167, 3180, 3194, 3704
Zero-point energy: 147.0 kcal/mol
Entropy at 298.15 K (vibrations below 60 cm^-1 counted as 60): 599.8 J/(mol K)
Rotational constants (GHz): 0.542, 0.213, 0.179